Tautomeric equilibria (computed, isolated molecules, 298.15 K, machine-learned potential, ±0.5 kcal/mol)

tautomer A          tautomer B             ΔH (A to B) (kcal/mol)  ΔG (A to B) (kcal/mol)  B at equilibrium (%)
C=COC(=O)Cc1ccncc1  C=COC(O)=Cc1ccncc1     21.6                    21.8                    <1
C=COC(=O)Cc1ccncc1  C=COC(=O)C=C1C=CNC=C1  9.8                     10.1                    <1
C#CCC(=O)OCC        C#CC=C(O)OCC           16.5                    17.1                    <1
C#CCC(=O)OCC#N      C#CC=C(O)OCC#N         17.5                    18.1                    <1